Calculated conformers (gas phase, atoms numbered as in the SMILES, hydrogens last, ±0.4 kJ/mol)

CN[C@@H]1CCC[C@@H]2[C@@H](/N=C/c3ccccc3)[C@H](NN)CN(C)[C@H]21

conformer: shape, energy above the lowest (kJ/mol)
1: C1-N2-C3-C4 -71°; C7-C8-N9-C10 -117°; N9-C10-C11-C12 0°; C8-C17-N18-N19 90°; C17-N18-N19-H45 -83°, 0.0
2: C1-N2-C3-C4 -162°; C7-C8-N9-C10 -115°; N9-C10-C11-C12 -1°; C8-C17-N18-N19 77°; C17-N18-N19-H45 -28°; hydrogen bond N19-H···N9 2.25 Å, 7.4
3: C1-N2-C3-C4 -83°; C7-C8-N9-C10 54°; N9-C10-C11-C12 0°; C8-C17-N18-N19 163°; C17-N18-N19-H45 87°, 8.6
4: C1-N2-C3-C4 -60°; C7-C8-N9-C10 -112°; N9-C10-C11-C12 -180°; C8-C17-N18-N19 168°; C17-N18-N19-H45 154°, 12.2

CN[C@@H]1CCC[C@@H]2[C@@H](/N=C\c3ccccc3)[C@@H](NN)CN(C)[C@H]21

1: C1-N2-C3-C4 -83°; C7-C8-N9-C10 -132°; N9-C10-C11-C12 139°; C8-C17-N18-N19 -179°; C17-N18-N19-H45 -92°; N2 on C3 equatorial; C8 on C7 equatorial; N21 on C23 equatorial; C6 on C7 equatorial; N9 on C8 equatorial; N18 on C17 axial; C22 on N21 equatorial; C3 on C23 equatorial, 0.0
2: C1-N2-C3-C4 -76°; C7-C8-N9-C10 -126°; N9-C10-C11-C12 -127°; C8-C17-N18-N19 -166°; C17-N18-N19-H45 86°; hydrogen bond N2-H···N21 2.27 Å; hydrogen bond N18-H···N9 2.23 Å, 0.5
3: C1-N2-C3-C4 -80°; C7-C8-N9-C10 -125°; N9-C10-C11-C12 -127°; C8-C17-N18-N19 -63°; C17-N18-N19-H45 -85°, 1.3
4: C1-N2-C3-C4 -84°; C7-C8-N9-C10 -168°; N9-C10-C11-C12 -122°; C8-C17-N18-N19 -167°; C17-N18-N19-H45 83°; N2 on C3 equatorial; C8 on C7 equatorial; N21 on C23 equatorial; C6 on C7 equatorial; N9 on C8 equatorial; N18 on C17 axial; C22 on N21 equatorial; C3 on C23 equatorial, 5.7
5: C1-N2-C3-C4 69°; C7-C8-N9-C10 -124°; N9-C10-C11-C12 133°; C8-C17-N18-N19 -166°; C17-N18-N19-H45 88°; hydrogen bond N18-H···N9 2.23 Å, 14.4

CN[C@@H]1CCC[C@@H]2[C@H](/N=C/c3ccccc3)[C@H](NN)CN(C)[C@H]21

1: C1-N2-C3-C4 62°; C7-C8-N9-C10 123°; N9-C10-C11-C12 179°; C8-C17-N18-N19 162°; C17-N18-N19-H45 -28°; N2 on C3 equatorial; C8 on C7 equatorial; N21 on C23 equatorial; C6 on C7 equatorial; N9 on C8 axial; N18 on C17 equatorial; C22 on N21 axial; C3 on C23 equatorial, 0.0
2: C1-N2-C3-C4 75°; C7-C8-N9-C10 113°; N9-C10-C11-C12 2°; C8-C17-N18-N19 59°; C17-N18-N19-H45 153°, 16.3
3: C1-N2-C3-C4 -163°; C7-C8-N9-C10 115°; N9-C10-C11-C12 -176°; C8-C17-N18-N19 -71°; C17-N18-N19-H45 27°; hydrogen bond N19-H···N9 2.19 Å, 21.9
4: C1-N2-C3-C4 -51°; C7-C8-N9-C10 114°; N9-C10-C11-C12 -2°; C8-C17-N18-N19 60°; C17-N18-N19-H45 -32°, 21.9
5: C1-N2-C3-C4 -58°; C7-C8-N9-C10 120°; N9-C10-C11-C12 -178°; C8-C17-N18-N19 172°; C17-N18-N19-H45 -152°, 23.0